Computed conformers (gas phase, atoms numbered as in the SMILES, hydrogens last, from a machine-learned potential, ±0.1 kcal/mol)

**C#CCNC(=O)c1cccc(C=C)c1**

conformer,shape,ΔE (kcal/mol)
1,C2-C3-N4-C5 -177°; C3-N4-C5-O6 4°; N4-C5-C7-C8 -20°; C10-C11-C12-C13 -175°,0.00
2,C2-C3-N4-C5 179°; C3-N4-C5-O6 -5°; N4-C5-C7-C8 21°; C10-C11-C12-C13 -3°,0.04
3,C2-C3-N4-C5 -180°; C3-N4-C5-O6 -4°; N4-C5-C7-C8 -158°; C10-C11-C12-C13 -166°,0.12
4,C2-C3-N4-C5 178°; C3-N4-C5-O6 -4°; N4-C5-C7-C8 -161°; C10-C11-C12-C13 -5°,0.17
5,C2-C3-N4-C5 178°; C3-N4-C5-O6 4°; N4-C5-C7-C8 160°; C10-C11-C12-C13 -15°,0.17

**C1CC[C@H]2[C@H](C1)CCC[C@H]1CNCO[C@H]12**

conformer,shape,ΔE (kcal/mol)
1,C15 on C4 equatorial; C7 on C5 equatorial; C9 on C10 axial; C4 on C15 equatorial,0.00
2,C15 on C4 equatorial; C7 on C5 equatorial; C9 on C10 axial; C4 on C15 equatorial,3.32
3,differs in other angles,6.44
4,differs in other angles,7.21

**C1CC[C@H]2[C@H](C1)CCC[C@H]1CNCO[C@@H]12**

conformer,shape,ΔE (kcal/mol)
1,C15 on C4 equatorial; C7 on C5 equatorial; C9 on C10 equatorial; C4 on C15 equatorial,0.00
2,C15 on C4 equatorial; C7 on C5 equatorial; C9 on C10 equatorial; C4 on C15 equatorial,1.49
3,differs in other angles,4.33
4,differs in other angles,6.74

**C1CC[C@H]2[C@H](C1)CCC[C@@H]1CNCO[C@@H]12**

conformer,shape,ΔE (kcal/mol)
1,differs in other angles,0.00
2,differs in other angles,0.23
3,differs in other angles,0.57
4,differs in other angles,3.90
5,differs in other angles,5.42

**C1CC[C@H]2[C@@H](C1)CCC[C@H]1CNCO[C@H]12**

conformer,shape,ΔE (kcal/mol)
1,C15 on C4 axial; C7 on C5 equatorial; C9 on C10 axial; C4 on C15 equatorial,0.00
2,C15 on C4 axial; C7 on C5 equatorial; C9 on C10 axial; C4 on C15 equatorial,0.48
3,differs in other angles,3.95
4,differs in other angles,7.50

**CC(=O)Nc1coc(N)n1**

conformer,shape,ΔE (kcal/mol)
1,C1-C2-N4-C5 179°; C2-N4-C5-C6 1°; O7-C8-N9-H16 -29°,0.00
2,C1-C2-N4-C5 0°; C2-N4-C5-C6 0°; O7-C8-N9-H16 28°,3.75
3,C1-C2-N4-C5 0°; C2-N4-C5-C6 178°; O7-C8-N9-H16 28°,5.60